**Calculated bond dissociation enthalpies (isolated molecules, 298.15 K, ±2 kJ/mol)**

**O=CCCCCC(F)(F)F**

| bond | radicals formed | bond dissociation enthalpy (kJ/mol) |
| --- | --- | --- |
| C-C | [CH2]C=O + [CH2]CCC(F)(F)F | 347 |
| C-C | [CH]=O + [CH2]CCCC(F)(F)F | 350 |
| C-H | O=[C]CCCCC(F)(F)F + [H] | 375 |
| C-C | [CH2]CC=O + [CH2]CC(F)(F)F | 376 |
| C-H | O=C[CH]CCCC(F)(F)F + [H] | 381 |
| C-C | [CH2]CCC=O + [CH2]C(F)(F)F | 389 |
| C-H | O=CC[CH]CCC(F)(F)F + [H] | 416 |
| C-H | O=CCC[CH]CC(F)(F)F + [H] | 418 |
| C-C | [CH2]CCCC=O + F[C](F)F | 426 |
| C-H | O=CCCC[CH]C(F)(F)F + [H] | 427 |
| C-F | O=CCCCC[C](F)F + [F] | 534 |

**C#CC=CNC(C)C=C**

| bond | radicals formed | bond dissociation enthalpy (kJ/mol) |
| --- | --- | --- |
| C-N | C#CC=C[NH] + C=C[CH]C | 230 |
| C-C | C#CC=CN[CH]C=C + [CH3] | 281 |
| C-H | C#CC=CN[C](C)C=C + [H] | 341 |
| N-H | C#CC=C[N]C(C)C=C + [H] | 349 |
| C-C | C#CC=CN[CH]C + [CH]=C | 383 |
| C-H | C#CC=CNC([CH2])C=C + [H] | 429 |
| C-H | C#C[C]=CNC(C)C=C + [H] | 439 |
| C-N | [CH]=CC#C + C=CC(C)[NH] | 444 |
| C-H | C#CC=CNC(C)[C]=C + [H] | 458 |
| C-H | C#CC=[C]NC(C)C=C + [H] | 459 |
| C-H | [CH]=CC(C)NC=CC#C + [H] | 465 |
| C-H | [C]#CC=CNC(C)C=C + [H] | 488 |
| C-C | [C]#C + [CH]=CNC(C)C=C | 599 |

**CN(C)c1cccc(NC(=O)CS)c1**

| bond | radicals formed | bond dissociation enthalpy (kJ/mol) |
| --- | --- | --- |
| C-N | [CH3] + C[N]c1cccc(NC(=O)CS)c1 | 294 |
| C-S | [CH2]C(=O)Nc1cccc(N(C)C)c1 + [SH] | 298 |
| C-C | CN(C)c1cccc(N[C]=O)c1 + [CH2]S | 341 |
| C-N | CN(C)c1cccc([NH])c1 + O=[C]CS | 359 |
| S-H | CN(C)c1cccc(NC(=O)C[S])c1 + [H] | 364 |
| C-H | CN(C)c1cccc(NC(=O)[CH]S)c1 + [H] | 368 |
| C-H | [CH2]N(C)c1cccc(NC(=O)CS)c1 + [H] | 377 |
| C-N | C[N]C + O=C(CS)Nc1c[c]ccc1 | 399 |
| N-H | CN(C)c1cccc([N]C(=O)CS)c1 + [H] | 406 |
| C-H | CN(C)c1[c]c(NC(=O)CS)ccc1 + [H] | 466 |
| C-H | CN(C)c1[c]ccc(NC(=O)CS)c1 + [H] | 469 |
| C-H | CN(C)c1c[c]cc(NC(=O)CS)c1 + [H] | 470 |
| C-N | CN(C)c1c[c]ccc1 + [NH]C(=O)CS | 471 |
| C-H | CN(C)c1cc[c]c(NC(=O)CS)c1 + [H] | 479 |

**C#Cc1coc(CC)n1**

| bond | radicals formed | bond dissociation enthalpy (kJ/mol) |
| --- | --- | --- |
| C-C | C#Cc1coc([CH2])n1 + [CH3] | 328 |
| C-H | C#Cc1coc([CH]C)n1 + [H] | 364 |
| C-H | C#Cc1coc(C[CH2])n1 + [H] | 429 |
| C-C | C#Cc1co[c]n1 + [CH2]C | 472 |
| C-H | C#Cc1[c]oc(CC)n1 + [H] | 509 |
| C-H | [C]#Cc1coc(CC)n1 + [H] | 544 |
| C-C | [C]#C + CCc1n[c]co1 | 605 |

**COC(=O)CCCS**

| bond | radicals formed | bond dissociation enthalpy (kJ/mol) |
| --- | --- | --- |
| C-S | [CH2]CCC(=O)OC + [SH] | 317 |
| C-C | [CH2]CC(=O)OC + [CH2]S | 352 |
| C-C | [CH2]C(=O)OC + [CH2]CS | 359 |
| S-H | COC(=O)CCC[S] + [H] | 363 |
| C-O | [CH3] + [O]C(=O)CCCS | 369 |
| C-H | COC(=O)CC[CH]S + [H] | 395 |
| C-C | CO[C]=O + [CH2]CCS | 395 |
| C-H | COC(=O)[CH]CCS + [H] | 397 |
| C-H | COC(=O)C[CH]CS + [H] | 413 |
| C-H | [CH2]OC(=O)CCCS + [H] | 416 |
| C-O | C[O] + O=[C]CCCS | 421 |

**CC(C)(C)c1c[nH]c(C(F)(F)F)n1**

| bond | radicals formed | bond dissociation enthalpy (kJ/mol) |
| --- | --- | --- |
| C-C | [CH3] + C[C](C)c1c[nH]c(C(F)(F)F)n1 | 326 |
| N-H | CC(C)(C)C1=C[N]C(C(F)(F)F)=N1 + [H] | 402 |
| C-H | [CH2]C(C)(C)c1c[nH]c(C(F)(F)F)n1 + [H] | 430 |
| C-C | C[C](C)C + FC(F)(F)c1n[c]c[nH]1 | 451 |
| C-C | CC(C)(C)c1c[nH][c]n1 + F[C](F)F | 470 |
| C-F | CC(C)(C)c1c[nH]c([C](F)F)n1 + [F] | 501 |
| C-H | CC(C)(C)c1[c][nH]c(C(F)(F)F)n1 + [H] | 505 |

**O=C(O)CNC(=O)c1cccc(S)c1**

| bond | radicals formed | bond dissociation enthalpy (kJ/mol) |
| --- | --- | --- |
| S-H | O=C(O)CNC(=O)c1cccc([S])c1 + [H] | 339 |
| C-H | O=C(O)[CH]NC(=O)c1cccc(S)c1 + [H] | 350 |
| C-C | O=[C]O + [CH2]NC(=O)c1cccc(S)c1 | 360 |
| C-S | O=C(O)CNC(=O)c1c[c]ccc1 + [SH] | 368 |
| C-N | [CH2]C(=O)O + [NH]C(=O)c1cccc(S)c1 | 381 |
| C-N | [NH]CC(=O)O + O=[C]c1cccc(S)c1 | 406 |
| C-C | O=[C]NCC(=O)O + Sc1c[c]ccc1 | 428 |
| N-H | O=C(O)C[N]C(=O)c1cccc(S)c1 + [H] | 456 |
| C-O | O=[C]CNC(=O)c1cccc(S)c1 + [OH] | 465 |
| C-H | O=C(O)CNC(=O)c1[c]c(S)ccc1 + [H] | 467 |
| O-H | [O]C(=O)CNC(=O)c1cccc(S)c1 + [H] | 468 |
| C-H | O=C(O)CNC(=O)c1[c]ccc(S)c1 + [H] | 468 |
| C-H | O=C(O)CNC(=O)c1c[c]cc(S)c1 + [H] | 473 |
| C-H | O=C(O)CNC(=O)c1cc[c]c(S)c1 + [H] | 475 |

**C=CCNS(=O)(=O)CF**

| bond | radicals formed | bond dissociation enthalpy (kJ/mol) |
| --- | --- | --- |
| C-S | C=CCN[S](=O)=O + [CH2]F | 294 |
| N-S | C=CC[NH] + O=[S](=O)CF | 321 |
| C-N | [CH2]C=C + [NH]S(=O)(=O)CF | 323 |
| C-H | C=C[CH]NS(=O)(=O)CF + [H] | 339 |
| C-C | [CH]=C + [CH2]NS(=O)(=O)CF | 401 |
| C-H | C=CCNS(=O)(=O)[CH]F + [H] | 420 |
| N-H | C=CC[N]S(=O)(=O)CF + [H] | 429 |
| C-F | [CH2]S(=O)(=O)NCC=C + [F] | 456 |
| C-H | C=[C]CNS(=O)(=O)CF + [H] | 457 |
| C-H | [CH]=CCNS(=O)(=O)CF + [H] | 467 |